Bond dissociation enthalpies of Cc1cc[nH]c1C(F)F (computed, isolated molecules, 298.15 K, from a machine-learned potential, ±2 kJ/mol)

| bond | radicals formed | bond dissociation enthalpy (kJ/mol) |
| --- | --- | --- |
| C-C | [CH3] + FC(F)c1[c]cc[nH]1 | 459 |
| C-C | Cc1[c][nH]cc1 + F[CH]F | 478 |
| C-F | Cc1cc[nH]c1[CH]F + [F] | 447 |
| C-H | [CH2]c1cc[nH]c1C(F)F + [H] | 378 |
| C-H | Cc1[c]c[nH]c1C(F)F + [H] | 501 |
| C-H | Cc1c[c][nH]c1C(F)F + [H] | 501 |
| N-H | CC1=C(C(F)F)[N]C=C1 + [H] | 402 |
| C-H | Cc1cc[nH]c1[C](F)F + [H] | 397 |